A distorted molecule: calculated positions (Å) and forces (kJ/mol/Å, ±0.9); atoms in the order of the SMILES, hydrogens last

**CN(/C=C/[SiH3])CCc1ccccc1**

Energy above the relaxed shape: 15.1 kJ/mol

30
positions, forces
C -1.068 -2.643 -0.210 -101.2 -65.2 -187.5
N -1.456 -1.278 0.046 1.6 -11.4 -7.7
C -1.220 -0.338 -0.920 0.8 3.0 -2.5
C -0.760 -0.548 -2.174 0.0 -0.6 0.4
Si -0.525 0.865 -3.317 -0.4 0.7 -0.3
C -1.565 -0.860 1.427 -3.5 0.0 2.0
C -0.225 -0.770 2.171 -1.5 1.3 1.0
C 0.682 0.260 1.559 -0.7 2.3 0.9
C 1.682 -0.105 0.662 2.4 -3.1 -2.8
C 2.459 0.858 0.027 -1.6 1.5 2.9
C 2.245 2.206 0.288 1.1 1.6 -0.6
C 1.255 2.584 1.191 1.4 -0.2 -1.5
C 0.482 1.617 1.819 -0.7 -2.3 0.8
H -1.396 -3.267 0.619 -4.6 -2.9 -5.6
H -1.593 -3.034 -1.213 110.1 80.6 211.1
H 0.016 -2.755 -0.330 -5.7 -2.2 -10.0
H -1.461 0.670 -0.597 0.1 -0.3 0.2
H -0.490 -1.554 -2.476 0.5 0.2 0.7
H -0.952 2.101 -2.623 0.1 0.5 -0.1
H -1.309 0.734 -4.566 0.4 -0.1 0.0
H 0.890 1.023 -3.727 -0.3 -0.4 0.1
H -2.223 -1.559 1.948 0.8 -0.5 -0.4
H -2.051 0.117 1.441 1.0 -1.8 -0.4
H 0.259 -1.748 2.164 0.3 -0.6 0.1
H -0.433 -0.520 3.214 0.7 -0.5 -1.3
H 1.846 -1.154 0.445 -0.4 1.5 0.7
H 3.224 0.556 -0.674 0.3 -0.2 -0.6
H 2.845 2.958 -0.205 -0.7 -1.0 0.2
H 1.088 3.631 1.404 0.0 -0.5 -0.2
H -0.289 1.916 2.519 -0.4 0.5 0.3

Bond to hydrogen, length, relaxed length, force on H away from its neighbour:
C1–H14 1.088 1.088 -1.2
C1–H15 1.198 1.089 -251.4
C1–H16 1.096 1.096 -4.3
C3–H17 1.086 1.086 -0.2
C4–H18 1.084 1.084 -0.3
Si5–H19 1.480 1.480 0.3
Si5–H20 1.480 1.480 -0.2
Si5–H21 1.482 1.482 -0.4
C6–H22 1.092 1.092 -0.4
C6–H23 1.091 1.091 -2.1
C7–H24 1.091 1.091 0.7
C7–H25 1.093 1.093 -1.5
C9–H26 1.084 1.084 -1.7
C10–H27 1.081 1.081 0.7
C11–H28 1.081 1.081 -1.2
C12–H29 1.081 1.081 -0.5
C13–H30 1.083 1.083 0.6